**Calculated proton affinities (gas phase, 298.15 K, from a machine-learned potential, ±2 kJ/mol)**

**CCNC(=O)NCCN**

ion formed: atom, proton affinity (kJ/mol)
CCNC(=O)NCC[NH3+]: N, 994.2

**CC(=O)c1ccc(C2CC2)o1**

CC(=[OH+])c1ccc(C2CC2)o1: O, 907.8

**COC(=O)c1cccc(C=CCF)c1**

COC(=[OH+])c1cccc(C=CCF)c1: O, 851.7

**CS(=O)(=O)N1CCOC(C#N)C1**

CS(=O)(=[OH+])N1CCOC(C#N)C1: O, 827.5
CS(=O)(=O)N1CCOC(C#[NH+])C1: N, 782.3

**C#Cc1cccc(C(=O)NCBr)c1**

C#Cc1cccc(C(=[OH+])NCBr)c1: O, 875.2

**O=CC(CO)NC(=O)c1ccccc1**

O=CC(CO)NC(=[OH+])c1ccccc1: O, 904.2